**Calculated conformers of O=C(OCCc1ccccc1)C(O)O (isolated molecules, atoms numbered as in the SMILES, hydrogens last, ±0.1 kcal/mol)**

conformer,shape,energy above the lowest (kcal/mol)
1,O1-C2-O3-C4 -6°; C2-O3-C4-C5 -101°; O3-C4-C5-C6 61°; C4-C5-C6-C7 78°; O1-C2-C12-O13 -20°; hydrogen bond O13-H···O1 2.08 Å,0.00
2,O1-C2-O3-C4 -4°; C2-O3-C4-C5 -81°; O3-C4-C5-C6 -178°; C4-C5-C6-C7 98°; O1-C2-C12-O13 99°; hydrogen bond O14-H···O1 2.18 Å,0.19
3,O1-C2-O3-C4 0°; C2-O3-C4-C5 -77°; O3-C4-C5-C6 -54°; C4-C5-C6-C7 98°; O1-C2-C12-O13 23°; hydrogen bond O13-H···O1 2.20 Å,0.63
4,O1-C2-O3-C4 4°; C2-O3-C4-C5 78°; O3-C4-C5-C6 54°; C4-C5-C6-C7 76°; O1-C2-C12-O13 17°; hydrogen bond O13-H···O1 2.20 Å,1.05
5,O1-C2-O3-C4 2°; C2-O3-C4-C5 177°; O3-C4-C5-C6 179°; C4-C5-C6-C7 83°; O1-C2-C12-O13 25°; hydrogen bond O13-H···O1 2.10 Å,1.20